**Conformers (computed, gas phase, atoms numbered as in the SMILES, hydrogens last, from a machine-learned potential, ±0.4 kJ/mol)**

**COC[C@@H]1O[C@@H]1N**

| conformer | shape | energy above the lowest (kJ/mol) |
| --- | --- | --- |
| 1 | C1-O2-C3-C4 -87°; O2-C3-C4-O5 36°; O5-C6-N7-H15 81°; hydrogen bond N7-H···O2 2.08 Å | 0.00 |
| 2 | C1-O2-C3-C4 -177°; O2-C3-C4-O5 47°; O5-C6-N7-H15 81°; hydrogen bond N7-H···O2 2.05 Å | 2.90 |
| 3 | C1-O2-C3-C4 69°; O2-C3-C4-O5 -91°; O5-C6-N7-H15 85° | 4.68 |
| 4 | C1-O2-C3-C4 -75°; O2-C3-C4-O5 174°; O5-C6-N7-H15 -37° | 5.65 |
| 5 | C1-O2-C3-C4 180°; O2-C3-C4-O5 176°; O5-C6-N7-H15 82° | 7.00 |

**COC[C@@H]1O[C@H]1N**

| conformer | shape | energy above the lowest (kJ/mol) |
| --- | --- | --- |
| 1 | C1-O2-C3-C4 69°; O2-C3-C4-O5 -88°; O5-C6-N7-H15 -80° | 0.00 |
| 2 | C1-O2-C3-C4 -91°; O2-C3-C4-O5 49°; O5-C6-N7-H15 39° | 1.54 |
| 3 | C1-O2-C3-C4 -70°; O2-C3-C4-O5 172°; O5-C6-N7-H15 40° | 2.10 |
| 4 | C1-O2-C3-C4 179°; O2-C3-C4-O5 -86°; O5-C6-N7-H15 41° | 2.28 |
| 5 | C1-O2-C3-C4 -173°; O2-C3-C4-O5 58°; O5-C6-N7-H15 38° | 2.28 |

**COC[C@@H]1O[C@@H]1NC(C)=O**

| conformer | shape | energy above the lowest (kJ/mol) |
| --- | --- | --- |
| 1 | C1-O2-C3-C4 -88°; O2-C3-C4-O5 39°; O5-C6-N7-C8 117°; C6-N7-C8-C9 -178°; hydrogen bond N7-H···O2 2.03 Å | 0.00 |
| 2 | C1-O2-C3-C4 -88°; O2-C3-C4-O5 40°; O5-C6-N7-C8 114°; C6-N7-C8-C9 -174°; hydrogen bond N7-H···O2 2.03 Å | 0.07 |
| 3 | C1-O2-C3-C4 174°; O2-C3-C4-O5 130°; O5-C6-N7-C8 101°; C6-N7-C8-C9 177°; hydrogen bond N7-H···O2 2.20 Å | 8.68 |
| 4 | C1-O2-C3-C4 177°; O2-C3-C4-O5 137°; O5-C6-N7-C8 79°; C6-N7-C8-C9 1° | 10.17 |
| 5 | C1-O2-C3-C4 -73°; O2-C3-C4-O5 172°; O5-C6-N7-C8 175°; C6-N7-C8-C9 -171° | 10.53 |

**COC[C@@H]1O[C@H]1NC(C)=O**

| conformer | shape | energy above the lowest (kJ/mol) |
| --- | --- | --- |
| 1 | C1-O2-C3-C4 69°; O2-C3-C4-O5 -88°; O5-C6-N7-C8 -114°; C6-N7-C8-C9 174° | 0.00 |
| 2 | C1-O2-C3-C4 178°; O2-C3-C4-O5 167°; O5-C6-N7-C8 -114°; C6-N7-C8-C9 177° | 1.37 |
| 3 | C1-O2-C3-C4 177°; O2-C3-C4-O5 -88°; O5-C6-N7-C8 -119°; C6-N7-C8-C9 175° | 1.72 |
| 4 | C1-O2-C3-C4 177°; O2-C3-C4-O5 -87°; O5-C6-N7-C8 -117°; C6-N7-C8-C9 173° | 1.86 |
| 5 | C1-O2-C3-C4 -73°; O2-C3-C4-O5 169°; O5-C6-N7-C8 173°; C6-N7-C8-C9 178° | 2.12 |

**COC[C@@H]1O[C@@H]1OC**

| conformer | shape | energy above the lowest (kJ/mol) |
| --- | --- | --- |
| 1 | C1-O2-C3-C4 70°; O2-C3-C4-O5 -92°; O5-C6-O7-C8 79° | 0.00 |
| 2 | C1-O2-C3-C4 -77°; O2-C3-C4-O5 171°; O5-C6-O7-C8 76° | 0.77 |
| 3 | C1-O2-C3-C4 178°; O2-C3-C4-O5 -93°; O5-C6-O7-C8 80° | 1.59 |
| 4 | C1-O2-C3-C4 -178°; O2-C3-C4-O5 174°; O5-C6-O7-C8 78° | 1.59 |

**COC[C@@H]1O[C@H]1OC**

| conformer | shape | energy above the lowest (kJ/mol) |
| --- | --- | --- |
| 1 | C1-O2-C3-C4 -91°; O2-C3-C4-O5 48°; O5-C6-O7-C8 -81° | 0.00 |
| 2 | C1-O2-C3-C4 -173°; O2-C3-C4-O5 60°; O5-C6-O7-C8 -79° | 0.13 |
| 3 | C1-O2-C3-C4 177°; O2-C3-C4-O5 169°; O5-C6-O7-C8 -78° | 1.18 |
| 4 | C1-O2-C3-C4 179°; O2-C3-C4-O5 -87°; O5-C6-O7-C8 -79° | 1.53 |
| 5 | C1-O2-C3-C4 -70°; O2-C3-C4-O5 173°; O5-C6-O7-C8 -79° | 1.59 |